## Conformers, computed (gas phase, atoms numbered as in the SMILES, hydrogens last, machine-learned potential, ±0.004 eV)

### CS/C=C/C(=O)OCC(C)=O

conformer: shape | relative energy (eV)
1: C1-S2-C3-C4 179°; C3-C4-C5-O6 1°; C4-C5-O7-C8 -178°; C5-O7-C8-C9 -78°; O7-C8-C9-C10 -6° | 0.000
2: C1-S2-C3-C4 -178°; C3-C4-C5-O6 2°; C4-C5-O7-C8 175°; C5-O7-C8-C9 -71°; O7-C8-C9-C10 171° | 0.007
3: C1-S2-C3-C4 174°; C3-C4-C5-O6 175°; C4-C5-O7-C8 174°; C5-O7-C8-C9 -71°; O7-C8-C9-C10 168° | 0.039
4: C1-S2-C3-C4 180°; C3-C4-C5-O6 -178°; C4-C5-O7-C8 -177°; C5-O7-C8-C9 -81°; O7-C8-C9-C10 1° | 0.040

### CS/C=C\C(=O)OCC(C)=O

1: C1-S2-C3-C4 180°; C3-C4-C5-O6 0°; C4-C5-O7-C8 176°; C5-O7-C8-C9 -72°; O7-C8-C9-C10 170° | 0.000
2: C1-S2-C3-C4 180°; C3-C4-C5-O6 0°; C4-C5-O7-C8 179°; C5-O7-C8-C9 168°; O7-C8-C9-C10 -21° | 0.036
3: C1-S2-C3-C4 -178°; C3-C4-C5-O6 173°; C4-C5-O7-C8 179°; C5-O7-C8-C9 -83°; O7-C8-C9-C10 1° | 0.042
4: C1-S2-C3-C4 -179°; C3-C4-C5-O6 177°; C4-C5-O7-C8 180°; C5-O7-C8-C9 -82°; O7-C8-C9-C10 0° | 0.043
5: C1-S2-C3-C4 180°; C3-C4-C5-O6 179°; C4-C5-O7-C8 176°; C5-O7-C8-C9 -72°; O7-C8-C9-C10 169° | 0.064

### CS/C=C/C(=O)OCC(F)(F)F

1: C1-S2-C3-C4 180°; C3-C4-C5-O6 0°; C4-C5-O7-C8 -180°; C5-O7-C8-C9 179°; O7-C8-C9-F10 60° | 0.000
2: C1-S2-C3-C4 179°; C3-C4-C5-O6 0°; C4-C5-O7-C8 178°; C5-O7-C8-C9 -104°; O7-C8-C9-F10 -180° | 0.009
3: C1-S2-C3-C4 179°; C3-C4-C5-O6 180°; C4-C5-O7-C8 180°; C5-O7-C8-C9 -180°; O7-C8-C9-F10 -180° | 0.020
4: C1-S2-C3-C4 178°; C3-C4-C5-O6 -177°; C4-C5-O7-C8 -176°; C5-O7-C8-C9 107°; O7-C8-C9-F10 180° | 0.038
5: C1-S2-C3-C4 -176°; C3-C4-C5-O6 -175°; C4-C5-O7-C8 -175°; C5-O7-C8-C9 111°; O7-C8-C9-F10 180° | 0.038